# Reaction enthalpies from bond strengths (calculated, isolated molecules, 298.15 K, bond dissociation enthalpies in kcal/mol, machine-learned potential, ±0.5 kcal/mol)

NCc1ccc(F)s1 + methane (C) → fluoromethane (CF) + 2-aminomethylthiophene (NCc1cccs1)
Broken: F-C in NCc1ccc(F)s1 124.1, C-H in methane (C) 104.7
Formed: F-C in fluoromethane (CF) 110.3, C-H in 2-aminomethylthiophene (NCc1cccs1) 117.3
ΔH = 228.8 - 227.6 = 1.2 kcal/mol

ClCC1=NOCC1 + hydrogen fluoride (F) → FCCl + C1=NOCC1
Broken: C-C in ClCC1=NOCC1 103.1, F-H in hydrogen fluoride (F) 136.3
Formed: C-F in FCCl 109.7, C-H in C1=NOCC1 113.1
ΔH = 239.4 - 222.8 = 16.6 kcal/mol

CCCCCOOC + chloromethane (CCl) → methane (C) + CCC(Cl)CCOOC
Broken: H-C in CCCCCOOC 98.7, C-Cl in chloromethane (CCl) 83.6
Formed: H-C in methane (C) 104.7, C-Cl in CCC(Cl)CCOOC 86.4
ΔH = 182.3 - 191.1 = -8.8 kcal/mol

N#CC1CC(F)C(=O)O1 + hydrogen sulfide (S) → O=C1OC(S)CC1F + hydrogen cyanide (C#N)
Broken: C-C in N#CC1CC(F)C(=O)O1 111.8, S-H in hydrogen sulfide (S) 90.9
Formed: C-S in O=C1OC(S)CC1F 72.8, C-H in hydrogen cyanide (C#N) 126.3
ΔH = 202.7 - 199.1 = 3.6 kcal/mol